## Calculated reaction enthalpies from bond strengths (isolated molecules, 298.15 K, bond dissociation enthalpies in kJ/mol, ±2 kJ/mol)

C[Si](C)(C)NC(=O)O + [H][H] (hydrogen) -> O (water) + C[Si](C)(C)NC=O: ΔH 6.5 kJ/mol
  broken: O-C in C[Si](C)(C)NC(=O)O 458.8, H-H in [H][H] (hydrogen) 435.4
  formed: O-H in O (water) 496.4, C-H in C[Si](C)(C)NC=O 391.3

CS(=O)(=O)C(N)C(=O)O + N (ammonia) -> NO (hydroxylamine) + CS(=O)(=O)C(N)C=O: ΔH 258.6 kJ/mol
  broken: O-C in CS(=O)(=O)C(N)C(=O)O 462.0, N-H in N (ammonia) 448.6
  formed: O-N in NO (hydroxylamine) 265.9, C-H in CS(=O)(=O)C(N)C=O 386.1